Conformers of CC(=O)[C@H]1CCN[C@@H]2CCCCN[C@]21C(C)(C)C, calculated (gas phase, atoms numbered as in the SMILES, hydrogens last, ±0.004 eV)

conformer: shape | relative energy (eV)
1: C1-C2-C4-C5 138°; N13-C14-C15-C16 -76°; C2 on C4 axial; C9 on C8 equatorial; N13 on C14 equatorial; C15 on C14 axial | 0.000
2: C1-C2-C4-C5 -8°; N13-C14-C15-C16 -66°; hydrogen bond N13-H···O3 2.17 Å | 0.116
3: C1-C2-C4-C5 140°; N13-C14-C15-C16 174° | 0.126
4: C1-C2-C4-C5 143°; N13-C14-C15-C16 -63° | 0.174